Calculated bonds broken and formed (isolated molecules, 298.15 K, bond dissociation enthalpies in kJ/mol, machine-learned potential, ±1.7 kJ/mol):

CO[SiH2]F + ammonia, N -> NF + CO[SiH3]
Broken: F-Si in CO[SiH2]F 671, N-H in ammonia, N 449
Formed: F-N in NF 292, Si-H in CO[SiH3] 388
ΔH = 1120 - 680 = 440 kJ/mol